Geometry (calculated, isolated molecules, Å, at the energy minimum)

14
C5H7FO
C 0.1718 -2.5953 0.6195
C -0.7686 1.8367 0.0047
H 0.9776 -1.1666 1.9527
H 0.2915 -3.4404 1.2804
H -0.1065 -0.4532 -0.8571
C 0.5422 -1.3722 0.9840
H -1.4541 2.4298 0.5901
O -0.3030 0.7897 0.7532
H -0.9369 2.9790 -1.7128
H -0.2617 -2.7816 -0.3539
F 1.6507 0.2758 -0.2546
H 0.2632 1.5718 -1.8310
C 0.3933 -0.2010 0.0805
C -0.4595 2.1275 -1.2557
SMILES: C=CO[C@@H](F)C=C

12
C2H5O4P
H 0.7476 -2.3467 -1.3879
P 1.0964 -0.6283 -0.1901
O 1.7085 0.1128 -1.2822
H -2.7604 1.9056 -0.0559
H 2.7767 -0.4661 1.0982
O -0.0298 0.1310 0.6157
H -0.5497 1.3399 -0.9998
C -2.0977 1.2380 0.4694
H -2.4036 0.8210 1.4160
O 0.3721 -1.9689 -0.5884
O 2.0588 -1.0908 0.9658
C -0.9189 0.9526 -0.0609
SMILES: C=COP(=O)(O)O

17
C4H7O5P
H -0.1226 -0.6306 -0.4741
O -2.1145 -0.6489 2.9596
H -0.5942 -2.5170 1.0409
O 1.1274 0.1055 -2.5209
C -1.5472 -0.7909 1.8934
O 2.8799 1.0318 -0.8787
H -0.7862 1.2566 1.8843
C -1.5964 -2.1026 1.1494
H 3.5151 0.5513 -1.4166
O 1.5461 2.6256 -2.1724
H -2.2161 -2.7958 1.7084
O 0.5062 1.3442 -0.3573
C -0.1529 0.2514 0.1511
H 0.8711 2.7805 -2.8387
C -0.7938 0.3379 1.3153
P 1.4873 1.1665 -1.5943
H -2.0095 -1.9657 0.1505
SMILES: CC(=O)/C=C/OP(=O)(O)O